Bonds broken and formed, computed (isolated molecules, 298.15 K, bond dissociation enthalpies in kJ/mol, ±2 kJ/mol)

CN(C)c1ccc(O)s1 + methane (C) -> Cc1ccc(N(C)C)s1 + water (O): ΔH -52.0 kJ/mol
  broken: C-O in CN(C)c1ccc(O)s1 457.8, C-H in methane (C) 438.0
  formed: C-C in Cc1ccc(N(C)C)s1 451.4, O-H in water (O) 496.4

COc1ccc(CN)s1 + chlorine (ClCl) -> hydrogen chloride (Cl) + COc1ccc(C(N)Cl)s1: ΔH -139.0 kJ/mol
  broken: H-C in COc1ccc(CN)s1 334.0, Cl-Cl in chlorine (ClCl) 242.0
  formed: H-Cl in hydrogen chloride (Cl) 431.1, C-Cl in COc1ccc(C(N)Cl)s1 283.9